**Conformers, calculated (gas phase, atoms numbered as in the SMILES, hydrogens last, machine-learned potential, ±0.4 kJ/mol)**

C#Cc1ccc2ccc(OC(C)=O)cc2n1:

{"conformer": "1", "shape": "C8-C9-O10-C11 -63°; C9-O10-C11-C12 -179°", "relative_energy_kj_per_mol": 0.00}
{"conformer": "2", "shape": "C8-C9-O10-C11 -97°; C9-O10-C11-C12 2°", "relative_energy_kj_per_mol": 17.65}

C=Cc1ccc2ccc(-c3ccccc3)cc2n1:

{"conformer": "1", "shape": "C1-C2-C3-C4 2°; C8-C9-C10-C11 38°", "relative_energy_kj_per_mol": 0.00}
{"conformer": "2", "shape": "C1-C2-C3-C4 -178°; C8-C9-C10-C11 -142°", "relative_energy_kj_per_mol": 0.11}